## Geometry, calculated (isolated molecules, Å, at the energy minimum)

22
C7H11N3O
N -1.459 -2.181 1.360
C 0.452 1.195 -0.957
H 0.171 1.809 2.441
C 0.456 0.821 0.533
C -0.245 -1.533 1.340
H 0.789 2.867 1.164
H -0.545 1.562 -1.210
H -3.415 -1.591 0.737
H 1.460 0.476 0.794
C 0.108 2.043 1.379
H -1.632 -3.111 1.693
H 2.852 -1.020 -3.674
H 0.108 -0.810 -1.903
H 1.172 1.993 -1.136
C 0.786 0.038 -1.835
N -1.836 -0.186 0.491
C -2.376 -1.329 0.839
C -0.495 -0.301 0.802
N 1.881 0.038 -2.484
H 0.660 -1.994 1.690
H -0.909 2.366 1.161
O 2.015 -1.152 -3.225
SMILES: C[C@H](C/C=N/O)c1c[nH]cn1

22
C7H11N3O
C -0.413 1.449 0.557
N 1.389 -1.944 -1.838
C -2.271 -0.164 0.079
H -0.633 1.962 -0.379
C -0.784 -0.035 0.396
H -2.873 0.314 0.851
N 0.084 -0.165 -1.952
H -2.491 0.312 -0.877
C 0.894 -0.951 -2.619
H 1.128 1.228 3.823
H 2.026 -2.663 -2.123
C 1.033 1.635 0.886
H 1.746 1.852 0.101
N 1.568 1.536 2.041
H -2.564 -1.211 0.010
H 1.093 -2.427 0.239
C 0.049 -0.674 -0.668
C 0.854 -1.775 -0.581
O 0.602 1.228 3.021
H -0.569 -0.539 1.340
H 1.157 -0.848 -3.657
H -1.023 1.881 1.349
SMILES: C[C@H](C/C=N\O)c1c[nH]cn1

26
C10H11F3N2
N 0.226 -0.455 0.527
C -0.921 1.521 -0.333
C -0.858 0.430 0.548
C 0.066 -1.747 1.173
H 0.495 -0.789 -1.581
F 2.461 -3.047 -1.279
H 2.397 0.764 -1.836
H -0.145 1.676 -1.067
N 2.357 -0.955 -0.485
H -0.791 -2.305 0.782
C 2.143 0.451 -0.832
C -2.948 1.175 1.524
C -1.899 0.266 1.472
H 2.370 1.132 -0.027
C -1.978 2.420 -0.271
H -3.735 1.024 2.249
F 2.499 -1.478 -2.748
H -1.999 3.251 -0.962
H -1.896 -0.568 2.156
F 4.196 -1.775 -1.467
C 0.997 -0.476 -0.667
C -2.999 2.259 0.657
H -0.061 -1.616 2.245
H -3.820 2.960 0.700
C 2.868 -1.797 -1.490
H 0.974 -2.319 1.013
SMILES: CN(c1ccccc1)[C@H]1C[N@]1C(F)(F)F

17
C5H9NOS
O -0.376 -0.057 1.078
H -0.229 -1.906 -0.553
C -1.725 1.375 -1.299
S -0.363 2.132 -0.397
H 1.347 1.032 0.752
H 1.699 0.252 -1.575
H -0.541 -1.153 2.731
C 0.958 -0.209 -0.934
C 0.214 -0.658 2.125
H 1.673 -1.134 3.192
H -2.302 2.194 -1.719
C 0.491 0.657 0.191
H -2.354 0.800 -0.625
N 1.459 -0.626 2.342
H -1.357 0.741 -2.102
H 0.893 -2.002 -2.022
C 0.513 -1.438 -1.184
SMILES: C=C[C@H](OC=N)SC

27
C11H14O2
H -2.363 -2.896 -1.869
H -1.341 1.442 1.216
C -2.037 0.531 -1.261
C 0.483 0.284 -1.374
C -0.658 0.662 -0.654
H -2.464 -2.968 0.589
H -2.175 1.314 -2.008
C 0.791 1.269 1.204
C 1.909 0.890 0.471
C -0.477 1.152 0.631
H 3.004 2.456 2.347
H 2.628 0.102 -1.381
H -2.062 -1.257 0.718
H -2.521 -0.804 -2.971
H 2.878 0.791 2.968
H 0.044 -1.870 -0.010
C -2.287 -0.811 -1.913
O -0.510 -2.580 0.330
O 3.189 0.957 0.923
H 0.374 -0.114 -2.375
C 1.748 0.395 -0.826
H -2.780 0.718 -0.484
H 0.883 1.646 2.211
C 3.376 1.435 2.241
C -1.863 -2.172 0.155
C -2.212 -1.991 -1.292
H 4.446 1.420 2.415
SMILES: COc1ccc(C/C=C\CO)cc1